Calculated conformers (isolated molecules, atoms numbered as in the SMILES, hydrogens last, ±0.4 kJ/mol)

O=C1OC[C@@H](c2ccc(C(F)(F)F)cc2)[C@H]1F

conformer: shape, ΔE (kJ/mol)
1: C4-C5-C6-C7 54°; C8-C9-C10-F11 -28°, 0.0
2: C4-C5-C6-C7 30°; C8-C9-C10-F11 59°, 1.9
3: C4-C5-C6-C7 -152°; C8-C9-C10-F11 153°, 1.9

C[C@@H](CC=O)CCCO

1: C1-C2-C3-C4 -165°; C2-C3-C4-O5 2°; C1-C2-C6-C7 79°; C2-C6-C7-C8 63°; C6-C7-C8-O9 55°; hydrogen bond O9-H···O5 2.05 Å, 0.0
2: C1-C2-C3-C4 55°; C2-C3-C4-O5 88°; C1-C2-C6-C7 167°; C2-C6-C7-C8 114°; C6-C7-C8-O9 -70°; hydrogen bond O9-H···O5 1.93 Å, 10.2
3: C1-C2-C3-C4 -166°; C2-C3-C4-O5 6°; C1-C2-C6-C7 64°; C2-C6-C7-C8 173°; C6-C7-C8-O9 64°, 11.5
4: C1-C2-C3-C4 -66°; C2-C3-C4-O5 123°; C1-C2-C6-C7 61°; C2-C6-C7-C8 173°; C6-C7-C8-O9 -63°, 12.0
5: C1-C2-C3-C4 -164°; C2-C3-C4-O5 7°; C1-C2-C6-C7 63°; C2-C6-C7-C8 63°; C6-C7-C8-O9 174°, 12.8

O[C@@H]1C[C@@H]1c1ccncc1

1: H11-O1-C2-C3 140°; C3-C4-C5-C6 -25°, 0.0
2: H11-O1-C2-C3 -76°; C3-C4-C5-C6 -22°, 5.8

O[C@@H]1C[C@H]1c1ccncc1

1: H11-O1-C2-C3 -77°; C3-C4-C5-C6 159°, 0.0
2: H11-O1-C2-C3 -76°; C3-C4-C5-C6 128°, 0.9
3: H11-O1-C2-C3 147°; C3-C4-C5-C6 -51°, 2.0